## Bonds broken and formed (computed, gas phase, 298.15 K, bond dissociation enthalpies in kcal/mol, ±0.5 kcal/mol)

O=C(CCO)c1ccccc1 + O → Oc1ccccc1 + O=CCCO: ΔH 16.4 kcal/mol
  broken: C-C in O=C(CCO)c1ccccc1 99.1, O-H in O 118.6
  formed: C-O in Oc1ccccc1 111.3, C-H in O=CCCO 90.0